Isomers, calculated (isolated molecules, 298.15 K):

C11H20N4O4 (±1.2 kJ/mol):

| isomer | ΔH relative to the lowest isomer listed (kJ/mol) |
| --- | --- |
| CO[C@H]1NC[C@]2(N)NCO[C@]12NC(=O)[C@H]1CCOC1 | 0 |
| CO[C@H]1NC[C@]2(N)NCO[C@]12NC(=O)[C@@H]1CCOC1 | 5 |
| CO[C@H]1NC[C@@]2(N)NCO[C@@]12NC(=O)[C@H]1CCOC1 | 14 |
| CO[C@H]1NC[C@]2(N)NCO[C@@]12NC(=O)[C@H]1CCOC1 | 94 |

C11H11ClO4 (±3 kJ/mol):

| isomer | ΔH relative to the lowest isomer listed (kJ/mol) |
| --- | --- |
| CC(=O)COC(=O)OCc1ccc(Cl)cc1 | 0 |
| O=C(O)CO[C@H]1C[C@@H]1Oc1cccc(Cl)c1 | 146 |

C12H25N3O5S (±1.3 kJ/mol):

| isomer | ΔH relative to the lowest isomer listed (kJ/mol) |
| --- | --- |
| CCO[C@H](CS(N)(=O)=O)O[C@]12CCN[C@H]1C[C@H](OC)CN2 | 0 |
| CCO[C@H](CS(N)(=O)=O)O[C@]12CCN[C@@H]1C[C@H](OC)CN2 | 4 |
| CCO[C@H](CS(N)(=O)=O)O[C@]12CCN[C@@H]1C[C@@H](OC)CN2 | 8 |
| CCO[C@H](CS(N)(=O)=O)O[C@]12CCN[C@H]1C[C@@H](OC)CN2 | 12 |

C5H5NO3 (±1.7 kJ/mol):

| isomer | ΔH relative to the lowest isomer listed (kJ/mol) |
| --- | --- |
| NC(=O)C#CCC(=O)O | 0 |
| C=C(C=O)/C=C/[N+](=O)[O-] | 315 |
| C=CCC(=C=O)[N+](=O)[O-] | 347 |
| CC(=O)CC#C[N+](=O)[O-] | 432 |
| O=[N+]([O-])CC#C[C@H]1CO1 | 500 |